**Reaction enthalpies from bond strengths, computed (isolated molecules, 298.15 K, bond dissociation enthalpies in kJ/mol, from a machine-learned potential, ±1.8 kJ/mol)**

C=CC=NC#N + O → C=CC=NO + C#N
Broken: N-C in C=CC=NC#N 435.9, O-H in O 496.4
Formed: N-O in C=CC=NO 265.2, C-H in C#N 528.3
ΔH = 932.3 - 793.5 = 138.8 kJ/mol